## Computed reaction thermochemistry (gas phase, 298.15 K, ±4 kJ/mol)

| reaction | type | heat of reaction (kJ/mol) | Gibbs energy of reaction (kJ/mol) |
| --- | --- | --- | --- |
| CC(C)c1cccc(C(=O)NCC(N)=O)c1 + O[N+](=O)[O-] = CC(C)c1cc(C(=O)NCC(N)=O)cc([N+](=O)[O-])c1 + O | nitration of the aromatic ring with nitric acid | -125 | -123 |
| CC(C)c1cccc(C(=O)NCC(N)=O)c1 + C = CC + CCc1cccc(C(=O)NCC(N)=O)c1 | exchange of groups with methane | 16 | 11 |
| CC(C)c1cccc(C(=O)NCC(N)=O)c1 + O[N+](=O)[O-] = CC(C)c1cc(C(=O)NCC(N)=O)ccc1[N+](=O)[O-] + O | nitration of the aromatic ring with nitric acid | -112 | -109 |
| CC(C)c1cccc(C(=O)NCC(N)=O)c1 + O = CC(C)c1cccc(C(=O)NCC(=O)O)c1 + N | hydrolysis of the C(=O)-N bond | 11 | 8 |
| CC(C)c1cccc(C(=O)NCC=O)c1 + ClCl = CC(C)c1cc(Cl)cc(C(=O)NCC=O)c1 + Cl | chlorination of the aromatic ring | -122 | -120 |
| CC(C)c1cccc(C(=O)NCC=O)c1 + ClCl = CC(C)c1cccc(C(=O)NCC=O)c1Cl + Cl | chlorination of the aromatic ring | -104 | -100 |
| CC(C)c1cccc(C(=O)NCC=O)c1 + OO = CC(C)c1cccc(C(=O)NCC(=O)O)c1 + O | oxidation of the C(=O)-H group with hydrogen peroxide | -367 | -361 |
| CC(C)c1cccc(C(=O)NCC=O)c1 + C = CC + CCc1cccc(C(=O)NCC=O)c1 | exchange of groups with methane | 16 | 11 |